Computed positions (Å) and forces (kcal/mol/Å, ±0.2), a distorted molecule. Atoms in the order of the SMILES, hydrogens last

C#CCCC(=O)OCC=C:

Energy above the relaxed shape: 28.8 kcal/mol

Positions:
C1 -4.156 2.423 0.060
C2 -3.237 1.891 -0.464
C3 -1.975 1.431 -1.178
C4 -1.114 0.718 -0.070
C5 0.112 0.093 -0.724
O6 0.409 0.153 -1.886
O7 0.821 -0.471 0.257
C8 2.149 -1.131 -0.321
C9 2.798 -1.821 0.755
C10 2.449 -1.859 1.996
H11 -4.950 2.860 0.532
H12 -1.373 2.150 -1.572
H13 -2.243 0.689 -1.927
H14 -0.807 1.347 0.628
H15 -1.696 -0.174 0.422
H16 2.728 -0.321 -0.830
H17 1.865 -1.868 -1.129
H18 3.774 -2.251 0.471
H19 1.504 -1.473 2.394
H20 3.007 -2.358 2.686

Forces:
C1 -9.3 1.9 6.6
C2 74.5 -10.8 -54.1
C3 -56.3 -69.7 80.5
C4 -56.8 -102.3 -89.1
C5 -13.2 14.2 25.8
O6 2.8 -4.5 -4.7
O7 64.9 -34.8 -38.7
C8 -63.2 25.1 -36.7
C9 55.0 -1.3 -27.4
C10 -63.4 17.8 31.4
H11 -32.7 15.9 19.0
H12 24.7 55.1 -28.7
H13 2.3 4.1 -2.1
H14 26.8 64.1 74.1
H15 22.1 42.3 -18.9
H16 -10.7 -14.1 16.3
H17 -1.2 22.2 18.0
H18 -12.9 2.1 1.8
H19 9.7 2.5 -11.5
H20 37.0 -29.8 38.5